**Reaction energies, computed (gas phase, 298.15 K, ±0.8 kcal/mol)**

reaction,type,reaction enthalpy (kcal/mol)
O=CCCc1ccc(C(F)(F)F)cc1 + C#N (hydrogen cyanide) ⇌ N#CC(O)CCc1ccc(C(F)(F)F)cc1,addition of hydrogen cyanide to the carbonyl group,-13.5